Vibrations (computed, isolated molecules, harmonic)

CP(C)C[C@](C)(B(O)O)c1ccco1, C9H16BO3P

Frequencies (harmonic, cm-1): 38, 56, 76, 98, 102, 132, 165, 190, 203, 219, 242, 257, 259, 281, 298, 314, 334, 361, 465, 523, 547, 596, 610, 664, 694, 713, 726, 730, 746, 748, 761, 815, 828, 854, 878, 898, 904, 929, 952, 960, 971, 1030, 1033, 1082, 1093, 1104, 1126, 1151, 1180, 1212, 1236, 1259, 1289, 1319, 1334, 1380, 1410, 1416, 1429, 1450, 1465, 1469, 1477, 1482, 1501, 1506, 1544, 1623, 2994, 3025, 3028, 3033, 3052, 3104, 3112, 3113, 3129, 3136, 3140, 3258, 3270, 3290, 3663, 3848
Zero-point energy: 6.691 eV
Entropy at 298.15 K (vibrations below 60 cm^-1 counted as 60): 521.3 J/(mol K)
Rotational constants (GHz): 0.699, 0.582, 0.423

CP(C)CC(C)(C)C(F)(F)C[C@H](O[C@@H]1C[C@H]2CCN[C@@H]21)SCF, C16H29F3NOPS

Frequencies (harmonic, cm-1): 19, 22, 28, 41, 58, 61, 69, 90, 98, 104, 130, 146, 155, 174, 190, 192, 207, 227, 227, 248, 249, 269, 273, 285, 288, 294, 309, 331, 341, 366, 373, 386, 396, 414, 437, 461, 485, 541, 561, 598, 625, 629, 687, 723, 723, 739, 750, 755, 782, 793, 807, 824, 838, 866, 880, 900, 901, 908, 911, 927, 929, 951, 964, 968, 972, 985, 1003, 1008, 1021, 1032, 1043, 1064, 1084, 1097, 1108, 1114, 1118, 1133, 1173, 1187, 1193, 1202, 1220, 1228, 1237, 1249, 1259, 1263, 1273, 1286, 1293, 1298, 1314, 1316, 1324, 1330, 1344, 1348, 1365, 1378, 1390, 1399, 1403, 1420, 1422, 1436, 1442, 1462, 1467, 1473, 1475, 1477, 1478, 1482, 1485, 1498, 1502, 1503, 1519, 1520, 1526, 2964, 3017, 3019, 3022, 3040, 3044, 3049, 3052, 3056, 3060, 3069, 3072, 3083, 3086, 3096, 3098, 3105, 3108, 3116, 3119, 3120, 3123, 3124, 3128, 3134, 3134, 3139, 3156, 3521
Zero-point energy: 11.990 eV
Entropy at 298.15 K (vibrations below 60 cm^-1 counted as 60): 719.8 J/(mol K)
Rotational constants (GHz): 0.290, 0.156, 0.141

CP(C)CC(C)(C)[C@@H]1C[C@H](CCO)C1, C12H25OP

Frequencies (harmonic, cm-1): 33, 39, 43, 59, 88, 115, 132, 172, 189, 197, 224, 229, 236, 257, 261, 287, 292, 305, 318, 333, 363, 380, 415, 455, 510, 530, 601, 684, 719, 727, 744, 791, 817, 832, 837, 862, 895, 921, 924, 947, 951, 965, 968, 988, 1002, 1009, 1036, 1061, 1077, 1085, 1125, 1137, 1146, 1171, 1197, 1224, 1251, 1255, 1261, 1267, 1277, 1283, 1306, 1312, 1315, 1316, 1331, 1357, 1381, 1401, 1411, 1422, 1449, 1454, 1468, 1469, 1476, 1477, 1479, 1482, 1491, 1504, 1507, 1515, 1518, 1527, 2994, 3000, 3017, 3020, 3021, 3022, 3022, 3034, 3043, 3044, 3050, 3052, 3068, 3084, 3095, 3096, 3106, 3107, 3108, 3111, 3113, 3116, 3124, 3136, 3858
Zero-point energy: 9.566 eV
Entropy at 298.15 K (vibrations below 60 cm^-1 counted as 60): 565.0 J/(mol K)
Rotational constants (GHz): 1.603, 0.213, 0.206

CP(C)CC(C)(C)c1cc2cscc2nn1, C12H17N2PS

Frequencies (harmonic, cm-1): 28, 43, 64, 104, 143, 166, 182, 203, 210, 223, 238, 248, 258, 281, 306, 317, 327, 357, 372, 412, 468, 492, 496, 502, 559, 638, 641, 677, 693, 708, 723, 750, 765, 793, 813, 828, 835, 870, 882, 899, 908, 916, 930, 956, 965, 969, 981, 1032, 1081, 1135, 1159, 1181, 1192, 1234, 1258, 1268, 1289, 1307, 1315, 1331, 1370, 1398, 1416, 1443, 1446, 1464, 1468, 1477, 1482, 1483, 1492, 1498, 1509, 1522, 1554, 1628, 3012, 3023, 3026, 3028, 3032, 3071, 3100, 3107, 3111, 3112, 3117, 3125, 3126, 3134, 3210, 3253, 3265
Zero-point energy: 7.280 eV
Entropy at 298.15 K (vibrations below 60 cm^-1 counted as 60): 536.9 J/(mol K)
Rotational constants (GHz): 0.780, 0.262, 0.236

CP(C)CC(C)(C)c1ncc(NO)[nH]1, C9H18N3OP

Frequencies (harmonic, cm-1): 28, 62, 69, 74, 112, 141, 166, 189, 195, 217, 232, 248, 249, 283, 289, 298, 320, 332, 346, 404, 427, 486, 517, 534, 576, 658, 688, 727, 744, 747, 770, 800, 835, 839, 856, 869, 916, 929, 961, 969, 975, 995, 1018, 1034, 1054, 1119, 1152, 1176, 1213, 1237, 1285, 1287, 1306, 1318, 1335, 1358, 1398, 1404, 1419, 1447, 1452, 1465, 1469, 1477, 1480, 1490, 1491, 1496, 1507, 1522, 1551, 1622, 3012, 3023, 3025, 3029, 3036, 3069, 3104, 3109, 3112, 3112, 3115, 3126, 3128, 3138, 3252, 3524, 3655, 3823
Zero-point energy: 7.380 eV
Entropy at 298.15 K (vibrations below 60 cm^-1 counted as 60): 535.8 J/(mol K)
Rotational constants (GHz): 0.849, 0.420, 0.348

CP(C)C[C@](C)(CCO)c1nnc[nH]1, C9H18N3OP

Frequencies (harmonic, cm-1): 45, 66, 82, 94, 115, 121, 171, 192, 202, 211, 227, 250, 266, 282, 291, 310, 342, 352, 435, 451, 486, 552, 573, 607, 677, 687, 727, 740, 760, 799, 827, 840, 848, 886, 915, 928, 950, 968, 969, 996, 1015, 1029, 1040, 1109, 1120, 1122, 1162, 1181, 1201, 1228, 1274, 1286, 1306, 1320, 1337, 1375, 1391, 1394, 1412, 1429, 1448, 1451, 1465, 1470, 1478, 1479, 1480, 1505, 1517, 1531, 1532, 1574, 3010, 3012, 3025, 3027, 3030, 3033, 3070, 3074, 3095, 3101, 3113, 3114, 3127, 3128, 3128, 3277, 3656, 3767
Zero-point energy: 7.420 eV
Entropy at 298.15 K (vibrations below 60 cm^-1 counted as 60): 522.7 J/(mol K)
Rotational constants (GHz): 0.878, 0.490, 0.371